## Enthalpies of isomers of C10H12O4 (computed, gas phase, 298.15 K, ±1 kJ/mol)

{"isomer": "O=CC[C@H](O)[C@@H](O)Oc1ccccc1", "delta_h_relative_to_the_lowest_isomer_listed_kj_per_mol": 1.8}
{"isomer": "O=CC[C@H](O)[C@H](O)Oc1ccccc1", "delta_h_relative_to_the_lowest_isomer_listed_kj_per_mol": 0.0}